# Conformers (calculated, isolated molecules, atoms numbered as in the SMILES, hydrogens last, machine-learned potential, ±0.1 kcal/mol)

## CC(=O)[C@H]1C[C@@H](CO)CO1

| conformer | shape | ΔE (kcal/mol) |
| --- | --- | --- |
| 1 | C1-C2-C4-C5 -92°; C5-C6-C7-O8 53°; C6-C7-O8-H20 41°; hydrogen bond O8-H···O10 2.19 Å | 0.00 |
| 2 | C1-C2-C4-C5 -151°; C5-C6-C7-O8 178°; C6-C7-O8-H20 -179° | 0.52 |
| 3 | C1-C2-C4-C5 -156°; C5-C6-C7-O8 176°; C6-C7-O8-H20 -178° | 0.70 |
| 4 | C1-C2-C4-C5 -94°; C5-C6-C7-O8 177°; C6-C7-O8-H20 178° | 0.89 |
| 5 | C1-C2-C4-C5 -92°; C5-C6-C7-O8 57°; C6-C7-O8-H20 -179° | 1.05 |

## O=C(O)[C@@H]1CC[C@H](c2ccc([N+](=O)[O-])cc2)CC1

| conformer | shape | ΔE (kcal/mol) |
| --- | --- | --- |
| 1 | O1-C2-O3-H19 1°; O1-C2-C4-C5 127°; C6-C7-C8-C9 -62°; C10-C11-N12-O13 1°; C2 on C4 axial; C8 on C7 equatorial | 0.00 |
| 2 | O1-C2-O3-H19 -179°; O1-C2-C4-C5 6°; C6-C7-C8-C9 -61°; C10-C11-N12-O13 0°; C2 on C4 axial; C8 on C7 equatorial | 5.11 |